Calculated positions (Å), relaxed molecules. Atoms in no particular order

18
C6H8O4
C 0.692 -1.277 0.720
C 0.542 -2.340 1.767
O -2.005 1.472 -2.683
H -2.552 1.009 -2.037
H -0.352 2.569 -2.133
O 0.760 -1.524 -0.464
H -0.452 -2.261 2.208
H -0.049 0.341 1.918
O 1.481 1.871 -0.322
H 0.666 -3.321 1.321
C -0.692 1.014 -0.735
H 1.710 0.338 1.700
O -1.678 0.561 -0.198
H 1.265 -2.192 2.568
C 0.756 0.161 1.204
C 0.629 1.090 0.027
C -0.718 1.541 -2.140
H -0.002 0.950 -2.721

Bonds of each atom but hydrogen, with their lengths:
C1: C2 1.500, O6 1.211, C15 1.519
C2: C1 1.500, H7 1.090, H10 1.085, H14 1.089
O3: H4 0.965, C17 1.399
O6: C1 1.211
O9: C16 1.207
C11: O13 1.211, C16 1.527, C17 1.501
O13: C11 1.211
C15: C1 1.519, H8 1.091, H12 1.090, C16 1.505
C16: O9 1.207, C11 1.527, C15 1.505
C17: O3 1.399, H5 1.091, C11 1.501, H18 1.095

Double bonds: C1=O6, O9=C16, C11=O13

SMILES: CC(=O)CC(=O)C(=O)CO

Atoms in the order of the SMILES: C2, C1, O6, C15, C16, O9, C11, O13, C17, O3

---

29
C12H13F3O
C 0.404 1.731 -1.334
H -1.925 1.525 2.194
H -3.325 -2.346 0.598
C -0.282 0.593 -0.932
H 0.376 -2.463 0.410
H -0.127 2.550 -1.797
H -1.352 0.541 -1.070
H -2.104 -3.589 0.959
C 0.391 -0.474 -0.330
H -1.211 -3.146 -1.336
H -1.352 0.222 3.261
F 1.918 3.703 -2.543
C 1.772 -0.372 -0.154
H -1.970 -1.546 -1.321
F 3.773 2.801 -1.915
C -1.367 0.594 2.232
C -2.264 -2.578 0.589
F 2.594 3.927 -0.513
H 3.539 0.820 -0.421
C -1.375 -1.564 1.321
C 1.779 1.813 -1.146
C -0.342 -1.685 0.145
H -1.000 -1.840 2.311
O -2.031 -0.324 1.384
C -1.478 -2.298 -0.710
C 2.469 0.760 -0.557
H 2.311 -1.193 0.301
C 2.516 3.058 -1.534
H -0.341 0.780 1.907

Bonds of each atom but hydrogen, with their lengths:
C1: C4 1.388, H6 1.080, C21 1.390
C4: C1 1.388, H7 1.080, C9 1.398
C9: C4 1.398, C13 1.396, C22 1.493
F12: C28 1.339
C13: C9 1.396, C26 1.389, H27 1.082
F15: C28 1.338
C16: H2 1.086, H11 1.094, O24 1.415, H29 1.092
C17: H3 1.086, H8 1.088, C20 1.534, C25 1.544
F18: C28 1.343
C20: C17 1.534, C22 1.570, H23 1.094, O24 1.404
C21: C1 1.390, C26 1.390, C28 1.498
C22: H5 1.091, C9 1.493, C20 1.570, C25 1.548
O24: C16 1.415, C20 1.404
C25: H10 1.087, H14 1.087, C17 1.544, C22 1.548
C26: C13 1.389, H19 1.080, C21 1.390
C28: F12 1.339, F15 1.338, F18 1.343, C21 1.498

Aromatic bonds: C1:C4, C1:C21, C4:C9, C9:C13, C13:C26, C21:C26

SMILES: CO[C@H]1CC[C@H]1c1ccc(C(F)(F)F)cc1

Atoms in the order of the SMILES: C16, O24, C20, C17, C25, C22, C9, C13, C26, C21, C28, F12, F15, F18, C1, C4

---

24
C7H12N2O3
H 3.159 -2.227 -0.170
C 2.085 -2.231 0.023
O -2.477 0.277 0.210
C 0.016 0.776 -1.074
H 1.900 -2.011 1.069
H 1.039 -0.628 -2.758
C -1.740 1.139 0.637
H -1.166 2.558 -0.811
H 0.023 2.310 0.465
C 0.671 -0.275 -0.189
H -3.231 0.130 2.342
N 1.433 -1.224 -0.786
C 1.648 -1.337 -2.212
H -2.977 1.153 3.737
C -0.675 1.801 -0.193
H 0.760 1.261 -1.706
H -0.710 0.292 -1.727
H 2.696 -1.162 -2.458
O 0.497 -0.246 1.023
H 1.382 -2.341 -2.544
N -2.794 0.919 2.781
C -1.914 1.651 2.073
O -1.321 2.633 2.477
H 1.693 -3.222 -0.216

Bonds of each atom but hydrogen, with their lengths:
C2: H1 1.091, H5 1.085, N12 1.447, H24 1.092
O3: C7 1.212
C4: C10 1.522, C15 1.518, H16 1.090, H17 1.090
C7: O3 1.212, C15 1.504, C22 1.534
C10: C4 1.522, N12 1.356, O19 1.225
N12: C2 1.447, C10 1.356, C13 1.447
C13: H6 1.082, N12 1.447, H18 1.091, H20 1.090
C15: C4 1.518, C7 1.504, H8 1.094, H9 1.086
O19: C10 1.225
N21: H11 1.003, H14 1.001, C22 1.346
C22: C7 1.534, N21 1.346, O23 1.216
O23: C22 1.216

Double bonds: O3=C7, C10=O19, C22=O23

SMILES: CN(C)C(=O)CCC(=O)C(N)=O

Atoms in the order of the SMILES: C2, N12, C13, C10, O19, C4, C15, C7, O3, C22, N21, O23